Geometry of NS(=O)(=O)[C@@H]1C[C@H]2CCC[C@@H]2CN1, C8H16N2O2S (calculated, gas phase, Å, at the energy minimum)

Rotational constants (GHz): 1.501, 0.475, 0.433

29
NS(=O)(=O)[C@@H]1C[C@H]2CCC[C@@H]2CN1 C8H16N2O2S
N -1.465 2.449 -2.440
S -0.061 2.200 -1.607
O -0.294 2.581 -0.246
O 1.004 2.795 -2.360
C 0.178 0.402 -1.751
C -0.882 -0.394 -0.988
C -0.558 -0.468 0.492
C -1.354 -1.444 1.350
C -0.466 -1.638 2.605
C 0.933 -1.084 2.229
C 0.874 -0.935 0.714
C 1.842 0.009 0.039
N 1.519 0.029 -1.394
H -1.299 2.985 -3.279
H -2.164 2.870 -1.846
H 0.051 0.256 -2.826
H -1.867 0.034 -1.176
H -0.878 -1.403 -1.408
H -0.645 0.532 0.925
H -1.466 -2.390 0.814
H -2.353 -1.085 1.594
H -0.876 -1.105 3.461
H -0.411 -2.689 2.883
H 1.086 -0.102 2.682
H 1.743 -1.730 2.565
H 0.984 -1.921 0.247
H 2.871 -0.338 0.131
H 1.773 1.000 0.505
H 2.182 0.586 -1.915